**Enthalpies of homolysis (computed, isolated molecules, 298.15 K, from a machine-learned potential, ±2 kJ/mol)**

C#Cc1cccnc1-c1ccncc1:

bond	radicals formed	enthalpy of homolysis (kJ/mol)
C-H	C#Cc1cccnc1-c1c[c]ncc1 + hydrogen atom ([H])	449.2
C-H	C#Cc1cc[c]nc1-c1ccncc1 + hydrogen atom ([H])	449.8
C-H	C#Cc1cccnc1-c1[c]cncc1 + hydrogen atom ([H])	467.3
C-C	C#Cc1[c]nccc1 + [c]1ccncc1	471.5
C-H	C#Cc1[c]ccnc1-c1ccncc1 + hydrogen atom ([H])	474.9
C-H	C#Cc1c[c]cnc1-c1ccncc1 + hydrogen atom ([H])	476.0
C-H	[C]#Cc1cccnc1-c1ccncc1 + hydrogen atom ([H])	549.8
C-C	[C]#C + [c]1cccnc1-c1ccncc1	571.9

C#Cc1cccnc1B(O)O:

bond	radicals formed	enthalpy of homolysis (kJ/mol)
C-H	C#Cc1cc[c]nc1B(O)O + hydrogen atom ([H])	461.9
C-H	C#Cc1[c]ccnc1B(O)O + hydrogen atom ([H])	477.5
C-B	C#Cc1[c]nccc1 + O[B]O	479.9
O-H	C#Cc1cccnc1B([O])O + hydrogen atom ([H])	484.4
C-H	C#Cc1c[c]cnc1B(O)O + hydrogen atom ([H])	488.7
C-H	[C]#Cc1cccnc1B(O)O + hydrogen atom ([H])	551.0
C-C	[C]#C + OB(O)c1[c]cccn1	580.1
B-O	C#Cc1cccnc1[B]O + hydroxyl radical ([OH])	633.5

C#Cc1cccnc1C#N:

bond	radicals formed	enthalpy of homolysis (kJ/mol)
C-H	C#Cc1cc[c]nc1C#N + hydrogen atom ([H])	454.4
C-H	C#Cc1c[c]cnc1C#N + hydrogen atom ([H])	476.7
C-H	C#Cc1[c]ccnc1C#N + hydrogen atom ([H])	477.7
C-C	C#Cc1[c]nccc1 + [C]#N	526.0
C-H	[C]#Cc1cccnc1C#N + hydrogen atom ([H])	561.9
C-C	[C]#C + N#Cc1[c]cccn1	585.6

C#Cc1cccnc1C(=O)O:

bond	radicals formed	enthalpy of homolysis (kJ/mol)
C-C	C#Cc1[c]nccc1 + O=[C]O	416.4
C-H	C#Cc1cc[c]nc1C(=O)O + hydrogen atom ([H])	457.7
C-O	C#Cc1cccnc1[C]=O + hydroxyl radical ([OH])	464.6
O-H	C#Cc1cccnc1C([O])=O + hydrogen atom ([H])	465.5
C-H	C#Cc1[c]ccnc1C(=O)O + hydrogen atom ([H])	477.8
C-H	C#Cc1c[c]cnc1C(=O)O + hydrogen atom ([H])	477.8
C-H	[C]#Cc1cccnc1C(=O)O + hydrogen atom ([H])	556.3
C-C	[C]#C + O=C(O)c1[c]cccn1	578.8